Enthalpies of homolysis, computed (gas phase, 298.15 K, ±2 kJ/mol)

**OCOc1cccc(-c2ccccc2)c1**

| bond | radicals formed | enthalpy of homolysis (kJ/mol) |
| --- | --- | --- |
| C-O | [CH2]O + [O]c1cccc(-c2ccccc2)c1 | 293.0 |
| C-H | O[CH]Oc1cccc(-c2ccccc2)c1 + hydrogen atom, [H] | 404.9 |
| C-O | hydroxyl radical, [OH] + [CH2]Oc1cccc(-c2ccccc2)c1 | 410.9 |
| C-O | [O]CO + [c]1cccc(-c2ccccc2)c1 | 418.5 |
| O-H | [O]COc1cccc(-c2ccccc2)c1 + hydrogen atom, [H] | 442.3 |
| C-H | OCOc1cccc(-c2[c]cccc2)c1 + hydrogen atom, [H] | 470.7 |
| C-H | OCOc1cccc(-c2c[c]ccc2)c1 + hydrogen atom, [H] | 470.9 |
| C-H | OCOc1[c]c(-c2ccccc2)ccc1 + hydrogen atom, [H] | 470.9 |
| C-H | OCOc1c[c]cc(-c2ccccc2)c1 + hydrogen atom, [H] | 471.3 |
| C-H | OCOc1cccc(-c2cc[c]cc2)c1 + hydrogen atom, [H] | 472.5 |
| C-H | OCOc1[c]ccc(-c2ccccc2)c1 + hydrogen atom, [H] | 473.5 |
| C-H | OCOc1cc[c]c(-c2ccccc2)c1 + hydrogen atom, [H] | 474.5 |
| C-C | OCOc1c[c]ccc1 + phenyl radical, [c]1ccccc1 | 493.4 |

**OCOc1cccc(Br)c1**

| bond | radicals formed | enthalpy of homolysis (kJ/mol) |
| --- | --- | --- |
| C-O | [CH2]O + [O]c1cccc(Br)c1 | 295.8 |
| C-Br | OCOc1c[c]ccc1 + bromine atom, [Br] | 342.6 |
| C-H | O[CH]Oc1cccc(Br)c1 + hydrogen atom, [H] | 405.6 |
| C-O | hydroxyl radical, [OH] + [CH2]Oc1cccc(Br)c1 | 411.3 |
| C-O | [O]CO + Brc1c[c]ccc1 | 418.2 |
| O-H | [O]COc1cccc(Br)c1 + hydrogen atom, [H] | 443.5 |
| C-H | OCOc1c[c]cc(Br)c1 + hydrogen atom, [H] | 471.2 |
| C-H | OCOc1[c]ccc(Br)c1 + hydrogen atom, [H] | 476.8 |
| C-H | OCOc1[c]c(Br)ccc1 + hydrogen atom, [H] | 477.3 |
| C-H | OCOc1cc[c]c(Br)c1 + hydrogen atom, [H] | 480.9 |

**OCOc1cccc(C2CC2)c1**

| bond | radicals formed | enthalpy of homolysis (kJ/mol) |
| --- | --- | --- |
| C-O | [CH2]O + [O]c1cccc(C2CC2)c1 | 291.0 |
| C-H | O[CH]Oc1cccc(C2CC2)c1 + hydrogen atom, [H] | 408.7 |
| C-H | OCOc1cccc([C]2CC2)c1 + hydrogen atom, [H] | 409.1 |
| C-O | hydroxyl radical, [OH] + [CH2]Oc1cccc(C2CC2)c1 | 410.3 |
| C-O | [O]CO + [c]1cccc(C2CC2)c1 | 418.1 |
| O-H | [O]COc1cccc(C2CC2)c1 + hydrogen atom, [H] | 442.4 |
| C-H | OCOc1cccc(C2[CH]C2)c1 + hydrogen atom, [H] | 456.8 |
| C-H | OCOc1c[c]cc(C2CC2)c1 + hydrogen atom, [H] | 470.7 |
| C-C | OCOc1c[c]ccc1 + [CH]1CC1 | 470.9 |
| C-H | OCOc1[c]c(C2CC2)ccc1 + hydrogen atom, [H] | 471.4 |
| C-H | OCOc1[c]ccc(C2CC2)c1 + hydrogen atom, [H] | 473.6 |
| C-H | OCOc1cc[c]c(C2CC2)c1 + hydrogen atom, [H] | 473.7 |

**OCOc1cccc(CO)c1**

| bond | radicals formed | enthalpy of homolysis (kJ/mol) |
| --- | --- | --- |
| C-O | [CH2]O + [O]c1cccc(CO)c1 | 291.0 |
| C-O | [CH2]c1cccc(OCO)c1 + hydroxyl radical, [OH] | 340.0 |
| C-H | O[CH]c1cccc(OCO)c1 + hydrogen atom, [H] | 348.6 |
| C-H | O[CH]Oc1cccc(CO)c1 + hydrogen atom, [H] | 403.9 |
| C-O | hydroxyl radical, [OH] + [CH2]Oc1cccc(CO)c1 | 409.8 |
| C-C | OCOc1c[c]ccc1 + [CH2]O | 413.9 |
| C-O | [O]CO + OCc1c[c]ccc1 | 417.6 |
| O-H | [O]Cc1cccc(OCO)c1 + hydrogen atom, [H] | 439.5 |
| O-H | [O]COc1cccc(CO)c1 + hydrogen atom, [H] | 441.9 |
| C-H | OCOc1c[c]cc(CO)c1 + hydrogen atom, [H] | 470.3 |
| C-H | OCOc1[c]c(CO)ccc1 + hydrogen atom, [H] | 471.6 |
| C-H | OCOc1[c]ccc(CO)c1 + hydrogen atom, [H] | 472.7 |
| C-H | OCOc1cc[c]c(CO)c1 + hydrogen atom, [H] | 478.5 |

**OCOc1cccc(F)c1**

| bond | radicals formed | enthalpy of homolysis (kJ/mol) |
| --- | --- | --- |
| C-O | [CH2]O + [O]c1cccc(F)c1 | 294.8 |
| C-H | O[CH]Oc1cccc(F)c1 + hydrogen atom, [H] | 405.2 |
| C-O | hydroxyl radical, [OH] + [CH2]Oc1cccc(F)c1 | 411.0 |
| C-O | [O]CO + Fc1c[c]ccc1 | 418.7 |
| O-H | [O]COc1cccc(F)c1 + hydrogen atom, [H] | 443.0 |
| C-H | OCOc1c[c]cc(F)c1 + hydrogen atom, [H] | 472.2 |
| C-H | OCOc1[c]ccc(F)c1 + hydrogen atom, [H] | 476.4 |
| C-H | OCOc1[c]c(F)ccc1 + hydrogen atom, [H] | 484.3 |
| C-H | OCOc1cc[c]c(F)c1 + hydrogen atom, [H] | 485.5 |
| C-F | OCOc1c[c]ccc1 + fluorine atom, [F] | 528.6 |

**OCOc1cccc(O)c1**

| bond | radicals formed | enthalpy of homolysis (kJ/mol) |
| --- | --- | --- |
| C-O | [CH2]O + [O]c1cccc(O)c1 | 288.8 |
| O-H | [O]c1cccc(OCO)c1 + hydrogen atom, [H] | 363.8 |
| C-H | O[CH]Oc1cccc(O)c1 + hydrogen atom, [H] | 404.0 |
| C-O | hydroxyl radical, [OH] + [CH2]Oc1cccc(O)c1 | 410.0 |
| C-O | [O]CO + Oc1c[c]ccc1 | 418.1 |
| O-H | [O]COc1cccc(O)c1 + hydrogen atom, [H] | 442.1 |
| C-O | OCOc1c[c]ccc1 + hydroxyl radical, [OH] | 465.7 |
| C-H | OCOc1c[c]cc(O)c1 + hydrogen atom, [H] | 471.1 |
| C-H | OCOc1[c]ccc(O)c1 + hydrogen atom, [H] | 475.2 |
| C-H | OCOc1[c]c(O)ccc1 + hydrogen atom, [H] | 477.6 |
| C-H | OCOc1cc[c]c(O)c1 + hydrogen atom, [H] | 477.7 |